**Conformers, calculated (gas phase, atoms numbered as in the SMILES, hydrogens last, machine-learned potential, ±0.4 kJ/mol)**

**O=C1O[C@H](Cc2ccccc2)C[C@@H]1S**

| conformer | shape | energy above the lowest (kJ/mol) |
| --- | --- | --- |
| 1 | O3-C4-C5-C6 176°; C4-C5-C6-C7 -78°; C12-C13-S14-H26 -154° | 0.00 |
| 2 | O3-C4-C5-C6 178°; C4-C5-C6-C7 105°; C12-C13-S14-H26 -164° | 0.53 |
| 3 | O3-C4-C5-C6 -67°; C4-C5-C6-C7 -104°; C12-C13-S14-H26 -152° | 0.61 |
| 4 | O3-C4-C5-C6 -66°; C4-C5-C6-C7 -103°; C12-C13-S14-H26 -61° | 1.82 |
| 5 | O3-C4-C5-C6 70°; C4-C5-C6-C7 -78°; C12-C13-S14-H26 -150° | 2.79 |

**O=C1O[C@H](Cc2ccccc2)C[C@H]1[N+](=O)[O-]**

| conformer | shape | energy above the lowest (kJ/mol) |
| --- | --- | --- |
| 1 | O3-C4-C5-C6 -66°; C4-C5-C6-C7 -97°; C12-C13-N14-O15 49° | 0.00 |
| 2 | O3-C4-C5-C6 -66°; C4-C5-C6-C7 -104°; C12-C13-N14-O15 -131° | 4.76 |
| 3 | O3-C4-C5-C6 179°; C4-C5-C6-C7 107°; C12-C13-N14-O15 -124° | 6.23 |
| 4 | O3-C4-C5-C6 174°; C4-C5-C6-C7 -72°; C12-C13-N14-O15 -134° | 9.18 |
| 5 | O3-C4-C5-C6 68°; C4-C5-C6-C7 -82°; C12-C13-N14-O15 50° | 9.81 |

**O=C1O[C@H](Cc2ccccc2)C[C@@H]1[N+](=O)[O-]**

| conformer | shape | energy above the lowest (kJ/mol) |
| --- | --- | --- |
| 1 | O3-C4-C5-C6 178°; C4-C5-C6-C7 -79°; C12-C13-N14-O15 -46° | 0.00 |
| 2 | O3-C4-C5-C6 -67°; C4-C5-C6-C7 -103°; C12-C13-N14-O15 -45° | 1.10 |
| 3 | O3-C4-C5-C6 67°; C4-C5-C6-C7 94°; C12-C13-N14-O15 -46° | 3.26 |

**O=C1O[C@H](Cl)C[C@@H]1C(F)(F)F**

| conformer | shape | energy above the lowest (kJ/mol) |
| --- | --- | --- |
| 1 | C6-C7-C8-F9 177° | 0.00 |
| 2 | C6-C7-C8-F9 175° | 0.65 |

**O=C1O[C@H](Cl)C[C@H]1Cl**

| conformer | shape | energy above the lowest (kJ/mol) |
| --- | --- | --- |
| 1 | differs in other angles | 0.00 |
| 2 | differs in other angles | 4.93 |

**O=C1O[C@H](Cl)C[C@@H]1Cl**

| conformer | shape | energy above the lowest (kJ/mol) |
| --- | --- | --- |
| 1 | differs in other angles | 0.00 |
| 2 | differs in other angles | 3.70 |